**Geometry, calculated (gas phase, Å, at the energy minimum)**

28
C6H15O6P
C -1.157 2.445 0.958
H -2.955 -1.187 -2.901
H 0.059 -1.168 3.265
H -1.745 -0.436 -3.966
H -1.743 1.748 0.363
H 1.463 -1.839 0.703
O -1.078 -1.180 -2.152
C 0.121 -0.438 -2.148
H -1.814 3.091 1.529
O -0.016 -0.374 0.734
C 0.636 -1.490 0.084
C 0.653 -0.366 3.699
H 0.511 -0.319 -3.163
C -2.072 -0.554 -2.928
O 1.762 1.450 0.493
O 2.383 -0.515 -1.339
C 1.148 -1.184 -1.315
H 0.001 0.365 4.169
H -2.323 0.433 -2.528
O 1.451 0.269 2.691
H -0.134 -2.255 0.028
H -0.042 0.562 -1.727
O -0.366 1.723 1.914
H -0.511 3.040 0.316
P 0.794 0.812 1.380
H 1.320 -2.159 -1.778
H 2.305 0.294 -0.807
H 1.349 -0.770 4.426
SMILES: COC[C@@H](O)COP(=O)(OC)OC